Isomers, calculated (gas phase, 298.15 K, ±0.2 kcal/mol)

**C13H17NO3**

isomer: enthalpy above the lowest of these (kcal/mol)
- O=C(Oc1ccon1)[C@]12CCCC[C@H]1CCC2: 0.0
- O=C(Oc1ccon1)[C@]12CCCC[C@@H]1CCC2: 1.8

**C11H16S**

- CC[C@H]1CC[C@@H](c2cccs2)C1: 0.0
- CC[C@H]1CC[C@H](c2cccs2)C1: 0.2

**C4H7NO**

- NC/C=C/C=O: 0.0
- NC/C=C\C=O: 3.3

**C17H15N**

- CC/C=C/c1cccc(-c2ccc(C#N)cc2)c1: 0.0
- CC/C=C\c1cccc(-c2ccc(C#N)cc2)c1: 1.7

**C12H10FNO2**

- N#Cc1ccc(/C=C/C(=O)OCCF)cc1: 0.0
- N#Cc1ccc(/C=C\C(=O)OCCF)cc1: 4.5

**C15H22N2**

- c1ccc(N[C@H]2CC[C@@H]3CCCN[C@H]3C2)cc1: 0.0
- c1ccc(N[C@H]2CC[C@H]3CCCN[C@@H]3C2)cc1: 1.2
- c1ccc(N[C@H]2CC[C@@H]3CCCN[C@@H]3C2)cc1: 3.3
- c1ccc(N[C@H]2CC[C@H]3CCCN[C@H]3C2)cc1: 4.0

**C9H15NO**

- C=CC[C@H](/C=C/CN)OC=C: 0.0
- C=CC[C@H](/C=C\CN)OC=C: 1.5

**C5H7ClO2**

- C/C(=C/Cl)CC(=O)O: 0.0
- C/C(=C\Cl)CC(=O)O: 0.3